Enthalpies of homolysis (computed, isolated molecules, 298.15 K, some bonds left out, ±0.5 kcal/mol)

CSC1CNCCO1:

bond: radicals formed | enthalpy of homolysis (kcal/mol)
C-H: CSC1CNC[CH]O1 + hydrogen atom ([H]) | 96.9
N-H: CSC1C[N]CCO1 + hydrogen atom ([H]) | 95.3
C-H: [CH2]SC1CNCCO1 + hydrogen atom ([H]) | 94.3
C-H: CSC1[CH]NCCO1 + hydrogen atom ([H]) | 93.5
C-H: CSC1CN[CH]CO1 + hydrogen atom ([H]) | 93.5
C-H: CS[C]1CNCCO1 + hydrogen atom ([H]) | 92.9
C-S: methyl radical ([CH3]) + [S]C1CNCCO1 | 74.6
C-S: C[S] + [CH]1CNCCO1 | 72.4

CSN1CCOC(O)C1:

O-H: CSN1CCOC([O])C1 + hydrogen atom ([H]) | 106.7
C-O: CSN1C[CH]OCC1 + hydroxyl radical ([OH]) | 100.3
C-H: CSN1C[CH]OC(O)C1 + hydrogen atom ([H]) | 96.9
C-H: CSN1CCO[C](O)C1 + hydrogen atom ([H]) | 95.7
C-H: CSN1[CH]C(O)OCC1 + hydrogen atom ([H]) | 94.9
C-H: CSN1[CH]COC(O)C1 + hydrogen atom ([H]) | 94.8
C-H: [CH2]SN1CCOC(O)C1 + hydrogen atom ([H]) | 94.4
N-S: C[S] + OC1C[N]CCO1 | 62.7
C-S: methyl radical ([CH3]) + OC1CN([S])CCO1 | 58.9

CSN1CCOCC1:

C-H: CSN1C[CH]OCC1 + hydrogen atom ([H]) | 97.4
C-H: [CH2]SN1CCOCC1 + hydrogen atom ([H]) | 94.2
C-H: CSN1[CH]COCC1 + hydrogen atom ([H]) | 93.8
N-S: C[S] + C1COCC[N]1 | 61.7
C-S: methyl radical ([CH3]) + [S]N1CCOCC1 | 58.4

FC1CN(Br)CCO1:

C-F: fluorine atom ([F]) + BrN1C[CH]OCC1 | 114.7
C-H: FC1CN(Br)C[CH]O1 + hydrogen atom ([H]) | 98.6
C-H: F[C]1CN(Br)CCO1 + hydrogen atom ([H]) | 97.3
Br-N: FC1C[N]CCO1 + bromine atom ([Br]) | 45.3

FC1CN(Cl)CCO1:

C-F: fluorine atom ([F]) + ClN1C[CH]OCC1 | 116.8
C-H: F[C]1CN(Cl)CCO1 + hydrogen atom ([H]) | 100.1
C-H: FC1CN(Cl)C[CH]O1 + hydrogen atom ([H]) | 99.1
Cl-N: FC1C[N]CCO1 + chlorine atom ([Cl]) | 57.8

FN1CCOC(S)C1:

C-H: FN1C[CH]OC(S)C1 + hydrogen atom ([H]) | 97.4
C-H: FN1CCO[C](S)C1 + hydrogen atom ([H]) | 94.0
S-H: FN1CCOC([S])C1 + hydrogen atom ([H]) | 87.3
C-S: FN1C[CH]OCC1 + sulfanyl radical ([SH]) | 72.3
F-N: fluorine atom ([F]) + SC1C[N]CCO1 | 70.6

FN1CCOCC1:

C-H: FN1C[CH]OCC1 + hydrogen atom ([H]) | 97.3
F-N: fluorine atom ([F]) + C1COCC[N]1 | 71.4

N#CC1CN(N)CCO1:

C-C: [C]#N + NN1C[CH]OCC1 | 114.4
C-H: N#CC1CN(N)C[CH]O1 + hydrogen atom ([H]) | 98.1
C-H: N#CC1CN(N)[CH]CO1 + hydrogen atom ([H]) | 94.0
C-H: N#CC1[CH]N(N)CCO1 + hydrogen atom ([H]) | 93.6
C-H: N#C[C]1CN(N)CCO1 + hydrogen atom ([H]) | 88.7
N-H: N#CC1CN([NH])CCO1 + hydrogen atom ([H]) | 83.2
N-N: N#CC1C[N]CCO1 + amino radical ([NH2]) | 64.8